## Bond dissociation enthalpies of C#CC1CCCC(C(C)=O)O1 (calculated, isolated molecules, 298.15 K, some bonds left out, ±0.5 kcal/mol)

| bond | radicals formed | bond dissociation enthalpy (kcal/mol) |
| --- | --- | --- |
| C-H | [C]#CC1CCCC(C(C)=O)O1 + [H] | 133.0 |
| C-C | [C]#C + CC(=O)C1CCC[CH]O1 | 120.5 |
| C-H | C#CC1[CH]CCC(C(C)=O)O1 + [H] | 101.1 |
| C-H | C#CC1CC[CH]C(C(C)=O)O1 + [H] | 100.3 |
| C-H | C#CC1C[CH]CC(C(C)=O)O1 + [H] | 99.8 |
| C-H | C#CC1CCCC(C([CH2])=O)O1 + [H] | 95.7 |
| C-H | C#C[C]1CCCC(C(C)=O)O1 + [H] | 86.4 |
| C-C | C#CC1CCCC([C]=O)O1 + [CH3] | 86.1 |
| C-C | C#CC1CCC[CH]O1 + C[C]=O | 81.1 |